Reaction energies, computed (gas phase, 298.15 K, ±3 kJ/mol)

reaction: reaction enthalpy (kJ/mol)
CC(O)CCOCOCS = CC(=O)CCOCOCS + [H][H]: 50.4
CC(C)(CCl)c1cncc(F)c1 + Cl = CC(C)(C)c1cncc(F)c1 + ClCl: 117.5
CC(CCc1ccccc1)CCc1ccccc1[N+](=O)[O-] + O = CC(CCc1ccccc1)CCc1ccccc1 + O[N+](=O)[O-]: 125.1
CC(C)(C)C(Cl)c1ncn[nH]1 + Cl = CC(C)(C)Cc1ncn[nH]1 + ClCl: 118.3